## Enthalpies of isomers (calculated, isolated molecules, 298.15 K)

### C9H6F3NO2 (±0.011 eV)

| isomer | enthalpy above the lowest of these (eV) |
| --- | --- |
| O=[N+]([O-])c1ccc(/C=C/C(F)(F)F)cc1 | 0.000 |
| O=[N+]([O-])c1ccc(/C=C\C(F)(F)F)cc1 | 0.168 |

### C9H19NO2SSi (±0.01 eV)

| isomer | enthalpy above the lowest of these (eV) |
| --- | --- |
| C[Si](C)(C)[C@H]1CCCO[C@H]1SC(N)=O | 0.000 |
| C[Si](C)(C)[C@H]1CCCO[C@@H]1SC(N)=O | 0.042 |

### C12H16OS (±0.03 eV)

| isomer | enthalpy above the lowest of these (eV) |
| --- | --- |
| O[C@H](c1ccccc1)[C@H]1CCCSC1 | 0.000 |
| CC(C)(C)CC(=O)/C=C/c1cccs1 | 0.548 |
| CC(C)(C)[C@H](C=O)/C=C/c1cccs1 | 0.915 |
| C[S@](=O)c1cccc(CC2CCC2)c1 | 1.607 |